One bond to hydrogen stretched or pressed: computed positions (Å) and forces (eV/Å, ±0.009); atoms in the order of the SMILES, hydrogens last

| molecule | bond | relaxed length (Å) | length (Å) | force on H, away from its neighbour (eV/Å) | energy above the relaxed shape (eV) |
| --- | --- | --- | --- | --- | --- |
| CO[C@H]1CC[C@@H]([N+](=O)[O-])C1=O | C4–H17 | 1.092 | 0.960 | 6.338 | 0.365 |

CO[C@H]1CC[C@@H]([N+](=O)[O-])C1=O

C1: at (-1.037, 1.602, -1.809); force (0.009, -0.020, 0.002)
O2: at (-1.071, 1.194, -0.449); force (0.015, 0.015, -0.043)
C3: at (0.200, 1.154, 0.165); force (-0.112, -0.052, -0.019)
C4: at (-0.012, 0.701, 1.596); force (-4.988, -1.021, -3.225)
C5: at (-0.261, -0.811, 1.470); force (-0.089, 0.015, -0.058)
C6: at (0.787, -1.241, 0.450); force (-0.004, -0.001, -0.002)
N7: at (0.373, -2.415, -0.366); force (0.065, -0.043, 0.021)
O8: at (1.020, -3.443, -0.245); force (-0.022, 0.033, -0.009)
O9: at (-0.593, -2.262, -1.095); force (-0.037, 0.002, -0.018)
C10: at (0.988, -0.008, -0.450); force (0.019, 0.011, -0.039)
O11: at (1.644, 0.010, -1.456); force (-0.024, -0.007, 0.028)
H12: at (-0.533, 0.867, -2.437); force (-0.007, 0.006, 0.003)
H13: at (-0.528, 2.564, -1.909); force (0.001, 0.014, 0.003)
H14: at (-2.071, 1.701, -2.122); force (-0.003, 0.000, -0.002)
H15: at (0.729, 2.103, 0.046); force (0.011, 0.014, 0.004)
H16: at (-0.845, 1.226, 2.057); force (-0.083, -0.031, -0.072)
H17: at (0.781, 0.872, 2.109); force (5.231, 1.105, 3.404)
H18: at (-1.251, -0.982, 1.054); force (0.006, -0.026, 0.001)
H19: at (-0.166, -1.343, 2.412); force (0.007, -0.006, 0.017)
H20: at (1.736, -1.510, 0.907); force (0.005, -0.005, 0.002)